Bonds broken and formed (computed, isolated molecules, 298.15 K, bond dissociation enthalpies in kJ/mol, ±2 kJ/mol)

C=CCCC(=NC)OC + C → CN=C(C)OC + C=CCC: ΔH 9 kJ/mol
  broken: C-C in C=CCCC(=NC)OC 391, C-H in C 438
  formed: C-C in CN=C(C)OC 395, C-H in C=CCC 425